Computed tautomeric equilibria (isolated molecules, 298.15 K, ±0.02 eV)

tautomer A	tautomer B	ΔH (A to B) (eV)	ΔG (A to B) (eV)
C=CCC([SiH3])N=O	C=CCC([SiH3])=NO	-0.696	-0.686
C=CC(CC(C#CC)C=C)=C(O)OC	C=CC(C#CC)CC(C=C)C(=O)OC	-0.990	-0.984
C=CC(CC(C=C)C=C)=C(N)O	C=CC(C=C)CC(C=C)C(N)=O	-0.786	-0.832
C=CC(C=C)CC(C=C)C(=N)O	C=CC(C=C)CC(C=C)C(N)=O	-0.564	-0.581